Calculated bonds broken and formed (gas phase, 298.15 K, bond dissociation enthalpies in kJ/mol, ±2 kJ/mol):

CN(C)CS(=O)(=O)NCC(F)(F)F + Cl -> CN(C)CS(=O)(=O)NCCl + FC(F)F; broken C-C in CN(C)CS(=O)(=O)NCC(F)(F)F 393, Cl-H in Cl 431; formed C-Cl in CN(C)CS(=O)(=O)NCCl 335, C-H in FC(F)F 446; ΔH 824 - 781 = 43 kJ/mol

CN(CC=O)C(=O)CBr + OO -> CN(CO)C(=O)CBr + O=CO; broken C-C in CN(CC=O)C(=O)CBr 316, O-O in OO 210; formed C-O in CN(CO)C(=O)CBr 382, C-O in O=CO 457; ΔH 526 - 839 = -313 kJ/mol

O=C(Cc1cccs1)NCCF + N -> NCC(=O)NCCF + c1ccsc1; broken C-C in O=C(Cc1cccs1)NCCF 440, N-H in N 449; formed C-N in NCC(=O)NCCF 352, C-H in c1ccsc1 493; ΔH 889 - 845 = 44 kJ/mol

CC(C)(C)CNCc1ccccc1 + Cl -> CC(C)(C)CCl + NCc1ccccc1; broken C-N in CC(C)(C)CNCc1ccccc1 352, Cl-H in Cl 431; formed C-Cl in CC(C)(C)CCl 360, N-H in NCc1ccccc1 418; ΔH 783 - 778 = 5 kJ/mol